Electron affinities of radicals (computed, isolated molecules, 298.15 K, from a machine-learned potential, ±0.5 kcal/mol)

radical: anion, electron affinity (kcal/mol)
- N=C(Cc1cccs1)O[CH]C=O: N=C(Cc1cccs1)O[CH-]C=O, 48.1